## Computed deprotonation enthalpies of CC(=O)Oc1nc(C(C)C)co1 (gas phase, 298.15 K, machine-learned potential, ±0.02 eV)

ion formed: atom, deprotonation enthalpy (eV)
[CH2-]C(=O)Oc1nc(C(C)C)co1: C, 15.460